Acidities (computed, isolated molecules, 298.15 K, from a machine-learned potential, ±0.02 eV)

**Oc1cc(Cc2ccccc2)n[nH]1**

ion formed	atom	deprotonation enthalpy (eV)
[O-]c1cc(Cc2ccccc2)n[nH]1	O	14.611
Oc1cc(Cc2ccccc2)n[n-]1	N	14.971

**Oc1cc(S)n[nH]1**

ion formed	atom	deprotonation enthalpy (eV)
[O-]c1cc(S)n[nH]1	O	14.490
Oc1cc(S)n[n-]1	N	14.835
Oc1cc([S-])n[nH]1	S	14.933

**Sc1cc(C2CC2)[nH]n1**

ion formed	atom	deprotonation enthalpy (eV)
[S-]c1cc(C2CC2)[nH]n1	S	14.984
Sc1cc(C2CC2)[n-]n1	N	14.989